Heats of reaction, computed (gas phase, 298.15 K, ±0.6 kcal/mol)

| reaction | reaction enthalpy (kcal/mol) | Gibbs energy of reaction (kcal/mol) |
| --- | --- | --- |
| CC(=O)OCC=C=O + C ⇌ CC + O=C=CCOC=O | 10.4 | 10.1 |
| CC(C)(C)CC=C=O + ClCl ⇌ CC(C)(CCl)CC=C=O + Cl | -29.3 | -28.6 |